## Bonds broken and formed, calculated (isolated molecules, 298.15 K, bond dissociation enthalpies in kcal/mol, ±0.5 kcal/mol)

NCC1CCC(O)CC1 + bromine (BrBr) → NCC1CCC(O)C(Br)C1 + hydrogen bromide (Br); broken C-H in NCC1CCC(O)CC1 99.8, Br-Br in bromine (BrBr) 46.0; formed C-Br in NCC1CCC(O)C(Br)C1 73.8, H-Br in hydrogen bromide (Br) 87.2; ΔH 145.8 - 161.0 = -15.2 kcal/mol

NC(=O)C=C=CCF + methane (C) → fluoromethane (CF) + CC=C=CC(N)=O; broken F-C in NC(=O)C=C=CCF 98.8, C-H in methane (C) 104.7; formed F-C in fluoromethane (CF) 110.3, C-H in CC=C=CC(N)=O 89.3; ΔH 203.5 - 199.6 = 3.9 kcal/mol

CC(C)CC[N+](C)(C)[O-] + bromine (BrBr) → CC(C)(Br)CC[N+](C)(C)[O-] + hydrogen bromide (Br); broken C-H in CC(C)CC[N+](C)(C)[O-] 96.9, Br-Br in bromine (BrBr) 46.0; formed C-Br in CC(C)(Br)CC[N+](C)(C)[O-] 71.6, H-Br in hydrogen bromide (Br) 87.2; ΔH 142.9 - 158.8 = -15.9 kcal/mol